Reaction enthalpies from bond strengths (calculated, gas phase, 298.15 K, bond dissociation enthalpies in kJ/mol, ±2 kJ/mol)

CC(=O)NCSCC(N)=O + hydrogen fluoride, F -> NF + CC(=O)NCSCC=O; broken N-C in CC(=O)NCSCC(N)=O 421.1, F-H in hydrogen fluoride, F 570.3; formed N-F in NF 291.8, C-H in CC(=O)NCSCC=O 376.4; ΔH 991.4 - 668.2 = 323.2 kJ/mol

CC(=O)NCSCO + chloromethane, CCl -> N-methylacetamide, CNC(C)=O + OCSCCl; broken N-C in CC(=O)NCSCO 388.1, C-Cl in chloromethane, CCl 349.7; formed N-C in N-methylacetamide, CNC(C)=O 394.4, C-Cl in OCSCCl 321.9; ΔH 737.8 - 716.3 = 21.5 kJ/mol

CC(=O)NCSCS(C)(=O)=O + hydrogen, [H][H] -> acetamide, CC(N)=O + CSCS(C)(=O)=O; broken N-C in CC(=O)NCSCS(C)(=O)=O 388.8, H-H in hydrogen, [H][H] 435.4; formed N-H in acetamide, CC(N)=O 466.9, C-H in CSCS(C)(=O)=O 401.2; ΔH 824.2 - 868.1 = -43.9 kJ/mol

CC(=O)OCSCC#N + water, O -> N#CO + CSCOC(C)=O; broken C-C in CC(=O)OCSCC#N 470.7, O-H in water, O 496.4; formed C-O in N#CO 491.9, C-H in CSCOC(C)=O 395.9; ΔH 967.1 - 887.8 = 79.3 kJ/mol